# Calculated conformers (gas phase, atoms numbered as in the SMILES, hydrogens last, from a machine-learned potential, ±0.4 kJ/mol)

## O=C(O)C[C@H]1CC[C@H]1[N+](=O)[O-]

conformer: shape, energy above the lowest (kJ/mol)
1: O1-C2-O3-H12 1°; O1-C2-C4-C5 6°; C2-C4-C5-C6 75°; C7-C8-N9-O10 177°, 0.0
2: O1-C2-O3-H12 0°; O1-C2-C4-C5 5°; C2-C4-C5-C6 71°; C7-C8-N9-O10 18°, 0.2
3: O1-C2-O3-H12 1°; O1-C2-C4-C5 -4°; C2-C4-C5-C6 -172°; C7-C8-N9-O10 -135°, 1.5
4: O1-C2-O3-H12 0°; O1-C2-C4-C5 -99°; C2-C4-C5-C6 71°; C7-C8-N9-O10 3°, 3.7
5: O1-C2-O3-H12 -2°; O1-C2-C4-C5 -1°; C2-C4-C5-C6 -54°; C7-C8-N9-O10 -33°, 5.6

## O=C(O)C[C@H]1CC[C@@H]1[N+](=O)[O-]

1: O1-C2-O3-H12 -1°; O1-C2-C4-C5 -9°; C2-C4-C5-C6 -53°; C7-C8-N9-O10 -146°, 0.0
2: O1-C2-O3-H12 1°; O1-C2-C4-C5 7°; C2-C4-C5-C6 71°; C7-C8-N9-O10 27°, 2.3
3: O1-C2-O3-H12 1°; O1-C2-C4-C5 13°; C2-C4-C5-C6 -168°; C7-C8-N9-O10 116°, 3.8
4: O1-C2-O3-H12 1°; O1-C2-C4-C5 -124°; C2-C4-C5-C6 -176°; C7-C8-N9-O10 -69°, 4.6
5: O1-C2-O3-H12 1°; O1-C2-C4-C5 90°; C2-C4-C5-C6 -50°; C7-C8-N9-O10 -138°, 6.9

## O=C(O)C[C@H]1CC[C@H]1c1ccncc1

1: O1-C2-O3-H15 0°; O1-C2-C4-C5 -4°; C2-C4-C5-C6 -176°; C7-C8-C9-C10 -164°, 0.0
2: O1-C2-O3-H15 0°; O1-C2-C4-C5 -33°; C2-C4-C5-C6 -180°; C7-C8-C9-C10 -179°, 3.1
3: O1-C2-O3-H15 0°; O1-C2-C4-C5 6°; C2-C4-C5-C6 74°; C7-C8-C9-C10 -12°, 4.5
4: O1-C2-O3-H15 0°; O1-C2-C4-C5 2°; C2-C4-C5-C6 71°; C7-C8-C9-C10 19°, 5.6
5: O1-C2-O3-H15 -1°; O1-C2-C4-C5 143°; C2-C4-C5-C6 -172°; C7-C8-C9-C10 -167°, 8.8

## O=C(O)C[C@H]1CC[C@@H]1c1ccncc1

1: O1-C2-O3-H15 -2°; O1-C2-C4-C5 108°; C2-C4-C5-C6 -164°; C7-C8-C9-C10 142°, 0.0
2: O1-C2-O3-H15 1°; O1-C2-C4-C5 5°; C2-C4-C5-C6 71°; C7-C8-C9-C10 -52°, 0.5
3: O1-C2-O3-H15 0°; O1-C2-C4-C5 -79°; C2-C4-C5-C6 -53°; C7-C8-C9-C10 -37°, 2.7
4: O1-C2-O3-H15 0°; O1-C2-C4-C5 5°; C2-C4-C5-C6 68°; C7-C8-C9-C10 -127°, 3.1
5: O1-C2-O3-H15 -1°; O1-C2-C4-C5 -36°; C2-C4-C5-C6 173°; C7-C8-C9-C10 -101°, 3.1